**Tautomers (calculated, gas phase, 298.15 K, ±1.9 kJ/mol)**

{"tautomer_a": "NC(=O)C(N)C(=O)OCBr", "tautomer_b": "N=C(C(N)=O)C(O)OCBr", "delta_h_a_to_b_kj_per_mol": 62.1, "delta_g_a_to_b_kj_per_mol": 64.3, "b_at_equilibrium": "<1"}
{"tautomer_a": "NC(=O)C(N)C(=O)OCBr", "tautomer_b": "N=C(O)C(N)=C(O)OCBr", "delta_h_a_to_b_kj_per_mol": 124.1, "delta_g_a_to_b_kj_per_mol": 126.6, "b_at_equilibrium": "<1"}
{"tautomer_a": "NC(=O)C(N)C(=O)OCBr", "tautomer_b": "N=C(O)C(=N)C(O)OCBr", "delta_h_a_to_b_kj_per_mol": 125.9, "delta_g_a_to_b_kj_per_mol": 128.4, "b_at_equilibrium": "<1"}
{"tautomer_a": "NC(=O)C(N)C(=O)OCBr", "tautomer_b": "N=C(C(=O)OCBr)C(N)O", "delta_h_a_to_b_kj_per_mol": 102.9, "delta_g_a_to_b_kj_per_mol": 101.9, "b_at_equilibrium": "<1"}